## Bond dissociation enthalpy by substituent (calculated, gas phase, 298.15 K, from a machine-learned potential, ±0.03 eV)

substituent     molecule                              product                                       bond dissociation enthalpy (eV)
acetoxy         CC(=O)OCC(=O)Nc1cccc(OC(C)=O)c1       CC(=O)OCC(=O)Nc1[c]c(OC(C)=O)ccc1 + [H]       4.909
isopropyl       CC(=O)Oc1cccc(NC(=O)CC(C)C)c1         CC(=O)Oc1[c]c(NC(=O)CC(C)C)ccc1 + [H]         4.910
ethynyl         C#CCC(=O)Nc1cccc(OC(C)=O)c1           C#CCC(=O)Nc1[c]c(OC(C)=O)ccc1 + [H]           4.923
mercapto        CC(=O)Oc1cccc(NC(=O)CS)c1             CC(=O)Oc1[c]c(NC(=O)CS)ccc1 + [H]             4.931
methylthio      CSCC(=O)Nc1cccc(OC(C)=O)c1            CSCC(=O)Nc1[c]c(OC(C)=O)ccc1 + [H]            4.934
amino           CC(=O)Oc1cccc(NC(=O)CN)c1             CC(=O)Oc1[c]c(NC(=O)CN)ccc1 + [H]             4.936
nitro           CC(=O)Oc1cccc(NC(=O)C[N+](=O)[O-])c1  CC(=O)Oc1[c]c(NC(=O)C[N+](=O)[O-])ccc1 + [H]  4.944
formyl          CC(=O)Oc1cccc(NC(=O)CC=O)c1           CC(=O)Oc1[c]c(NC(=O)CC=O)ccc1 + [H]           4.956
cyclopropyl     CC(=O)Oc1cccc(NC(=O)CC2CC2)c1         CC(=O)Oc1[c]c(NC(=O)CC2CC2)ccc1 + [H]         4.969
acetamido       CC(=O)NCC(=O)Nc1cccc(OC(C)=O)c1       CC(=O)NCC(=O)Nc1[c]c(OC(C)=O)ccc1 + [H]       4.978
bromo           CC(=O)Oc1cccc(NC(=O)CBr)c1            CC(=O)Oc1[c]c(NC(=O)CBr)ccc1 + [H]            4.993
methylsulfonyl  CC(=O)Oc1cccc(NC(=O)CS(C)(=O)=O)c1    CC(=O)Oc1[c]c(NC(=O)CS(C)(=O)=O)ccc1 + [H]    4.998